Computed acidities of C=CC(=N)COC(C)=O (isolated molecules, 298.15 K, machine-learned potential, ±2 kJ/mol)

ion formed	atom	deprotonation enthalpy (kJ/mol)
C=CC(=N)COC([CH2-])=O	C	1522